Bond lengths and angles (computed, isolated molecules, atoms numbered as in the SMILES, hydrogens last)

NCN[C@@]1(S)[C@H](C(F)F)NC[C@@H](O)O[C@@H]1S(N)(=O)=O:

| bond | length (Å) |
| --- | --- |
| N1-C2 | 1.476 |
| C2-N3 | 1.444 |
| N3-C4 | 1.452 |
| C4-S5 | 1.851 |
| C4-C6 | 1.570 |
| C6-C7 | 1.526 |
| C7-F8 | 1.364 |
| C7-F9 | 1.355 |
| C6-N10 | 1.449 |
| N10-C11 | 1.450 |
| C11-C12 | 1.536 |
| C12-O13 | 1.392 |
| C12-O14 | 1.414 |
| O14-C15 | 1.395 |
| C15-S16 | 1.828 |
| S16-N17 | 1.609 |
| S16=O18 | 1.432 |
| S16=O19 | 1.426 |
| C15-C4 | 1.552 |
| N1-H20 | 1.011 |
| N1-H21 | 1.011 |
| C2-H22 | 1.088 |
| C2-H23 | 1.086 |
| N3-H24 | 1.012 |
| S5-H25 | 1.336 |
| C6-H26 | 1.094 |
| C7-H27 | 1.088 |
| N10-H28 | 1.012 |
| C11-H29 | 1.090 |
| C11-H30 | 1.090 |
| C12-H31 | 1.091 |
| O13-H32 | 0.964 |
| C15-H33 | 1.095 |
| N17-H34 | 1.010 |
| N17-H35 | 1.029 |

| angle | value (degrees) |
| --- | --- |
| N1-C2-N3 | 114.4 |
| C2-N3-C4 | 121.7 |
| N3-C4-S5 | 116.7 |
| N3-C4-C6 | 109.9 |
| N3-C4-C15 | 109.3 |
| S5-C4-C6 | 109.9 |
| S5-C4-C15 | 106.0 |
| C6-C4-C15 | 104.2 |
| C4-C6-C7 | 117.3 |
| C4-C6-N10 | 117.9 |
| C7-C6-N10 | 104.3 |
| C6-C7-F8 | 111.5 |
| C6-C7-F9 | 113.3 |
| F8-C7-F9 | 106.2 |

c1ccc2cc(/N=N/c3nnc[nH]3)ncc2c1:

| bond | length (Å) |
| --- | --- |
| C1:C2 | 1.415 |
| C2:C3 | 1.370 |
| C3:C4 | 1.417 |
| C4:C5 | 1.410 |
| C5:C6 | 1.374 |
| C6-N7 | 1.422 |
| N7=N8 | 1.257 |
| N8-C9 | 1.391 |
| C9:N10 | 1.310 |
| N10:N11 | 1.375 |
| N11:C12 | 1.312 |
| C12:N13 | 1.354 |
| C6:N14 | 1.356 |
| N14:C15 | 1.310 |
| C15:C16 | 1.418 |
| C16:C17 | 1.414 |
| C17:C1 | 1.371 |
| C16:C4 | 1.415 |
| N13:C9 | 1.360 |
| C1-H18 | 1.080 |
| C2-H19 | 1.081 |
| C3-H20 | 1.081 |
| C5-H21 | 1.080 |
| C12-H22 | 1.075 |
| N13-H23 | 1.005 |
| C15-H24 | 1.085 |
| C17-H25 | 1.082 |

| angle | value (degrees) |
| --- | --- |
| C2-C1-C17 | 120.3 |
| C1-C2-C3 | 120.8 |
| C2-C3-C4 | 120.0 |
| C3-C4-C5 | 123.1 |
| C3-C4-C16 | 119.1 |
| C5-C4-C16 | 117.8 |
| C4-C5-C6 | 118.6 |
| C5-C6-N7 | 123.5 |
| C5-C6-N14 | 124.4 |
| N7-C6-N14 | 112.1 |
| C6-N7-N8 | 114.1 |
| N7-N8-C9 | 111.5 |
| N8-C9-N10 | 123.8 |
| N8-C9-N13 | 125.2 |

c1ccc2cc(/N=N\c3nnc[nH]3)ncc2c1:

| bond | length (Å) |
| --- | --- |
| C1:C2 | 1.413 |
| C2:C3 | 1.372 |
| C3:C4 | 1.415 |
| C4:C5 | 1.413 |
| C5:C6 | 1.367 |
| C6-N7 | 1.432 |
| N7=N8 | 1.248 |
| N8-C9 | 1.414 |
| C9:N10 | 1.307 |
| N10:N11 | 1.381 |
| N11:C12 | 1.307 |
| C12:N13 | 1.360 |
| C6:N14 | 1.355 |
| N14:C15 | 1.309 |
| C15:C16 | 1.419 |
| C16:C17 | 1.413 |
| C17:C1 | 1.371 |
| C16:C4 | 1.414 |
| N13:C9 | 1.356 |
| C1-H18 | 1.080 |
| C2-H19 | 1.081 |
| C3-H20 | 1.081 |
| C5-H21 | 1.081 |
| C12-H22 | 1.075 |
| N13-H23 | 1.004 |
| C15-H24 | 1.085 |
| C17-H25 | 1.082 |

| angle | value (degrees) |
| --- | --- |
| C2-C1-C17 | 120.2 |
| C1-C2-C3 | 120.8 |
| C2-C3-C4 | 120.0 |
| C3-C4-C5 | 123.4 |
| C3-C4-C16 | 119.1 |
| C5-C4-C16 | 117.6 |
| C4-C5-C6 | 118.3 |
| C5-C6-N7 | 118.2 |
| C5-C6-N14 | 125.1 |
| N7-C6-N14 | 116.5 |
| C6-N7-N8 | 120.1 |
| N7-N8-C9 | 120.4 |
| N8-C9-N10 | 128.0 |
| N8-C9-N13 | 120.0 |

C=CCN(C)[C@@H]1C[C@]2(S(C)(=O)=O)CSC[C@@H]12:

| bond | length (Å) |
| --- | --- |
| C1=C2 | 1.331 |
| C2-C3 | 1.501 |
| C3-N4 | 1.456 |
| N4-C5 | 1.456 |
| N4-C6 | 1.446 |
| C6-C7 | 1.560 |
| C7-C8 | 1.566 |
| C8-S9 | 1.817 |
| S9-C10 | 1.769 |
| S9=O11 | 1.438 |
| S9=O12 | 1.437 |
| C8-C13 | 1.514 |
| C13-S14 | 1.866 |
| S14-C15 | 1.858 |
| C15-C16 | 1.507 |
| C16-C6 | 1.547 |
| C16-C8 | 1.520 |
| C1-H17 | 1.080 |
| C1-H18 | 1.081 |
| C2-H19 | 1.084 |
| C3-H20 | 1.102 |
| C3-H21 | 1.093 |
| C5-H22 | 1.087 |
| C5-H23 | 1.100 |
| C5-H24 | 1.089 |
| C6-H25 | 1.094 |
| C7-H26 | 1.089 |
| C7-H27 | 1.086 |
| C10-H28 | 1.089 |
| C10-H29 | 1.084 |
| C10-H30 | 1.083 |
| C13-H31 | 1.088 |
| C13-H32 | 1.088 |
| C15-H33 | 1.087 |
| C15-H34 | 1.088 |
| C16-H35 | 1.097 |

| angle | value (degrees) |
| --- | --- |
| C1-C2-C3 | 125.3 |
| C2-C3-N4 | 113.8 |
| C3-N4-C5 | 110.9 |
| C3-N4-C6 | 110.4 |
| C5-N4-C6 | 109.7 |
| N4-C6-C7 | 116.1 |
| N4-C6-C16 | 114.4 |
| C7-C6-C16 | 85.7 |
| C6-C7-C8 | 88.2 |
| C7-C8-S9 | 104.0 |
| C7-C8-C13 | 131.8 |
| C7-C8-C16 | 86.4 |
| S9-C8-C13 | 110.3 |
| S9-C8-C16 | 118.9 |

FCC1=C[C@@H](F)C1:

| bond | length (Å) |
| --- | --- |
| F1-C2 | 1.390 |
| C2-C3 | 1.482 |
| C3=C4 | 1.341 |
| C4-C5 | 1.504 |
| C5-F6 | 1.382 |
| C5-C7 | 1.552 |
| C7-C3 | 1.518 |
| C2-H8 | 1.090 |
| C2-H9 | 1.089 |
| C4-H10 | 1.080 |
| C5-H11 | 1.089 |
| C7-H12 | 1.088 |
| C7-H13 | 1.088 |

| angle | value (degrees) |
| --- | --- |
| F1-C2-C3 | 109.5 |
| C2-C3-C4 | 133.8 |
| C2-C3-C7 | 131.3 |
| C4-C3-C7 | 94.9 |
| C3-C4-C5 | 93.0 |
| C4-C5-F6 | 116.1 |
| C4-C5-C7 | 87.3 |
| F6-C5-C7 | 114.8 |
| C5-C7-C3 | 84.6 |

Cn1nnnc1OCC/N=C/[C@@H]1CNCC[C@H](C=O)C1:

| bond | length (Å) |
| --- | --- |
| C1-N2 | 1.446 |
| N2:N3 | 1.353 |
| N3:N4 | 1.286 |
| N4:N5 | 1.365 |
| N5:C6 | 1.313 |
| C6-O7 | 1.323 |
| O7-C8 | 1.443 |
| C8-C9 | 1.518 |
| C9-N10 | 1.451 |
| N10=C11 | 1.269 |
| C11-C12 | 1.498 |
| C12-C13 | 1.543 |
| C13-N14 | 1.448 |
| N14-C15 | 1.457 |
| C15-C16 | 1.529 |
| C16-C17 | 1.527 |
| C17-C18 | 1.512 |
| C18=O19 | 1.206 |
| C17-C20 | 1.536 |
| C6:N2 | 1.340 |
| C20-C12 | 1.525 |
| C1-H21 | 1.086 |
| C1-H22 | 1.086 |
| C1-H23 | 1.087 |
| C8-H24 | 1.085 |
| C8-H25 | 1.089 |
| C9-H26 | 1.091 |
| C9-H27 | 1.093 |
| C11-H28 | 1.098 |
| C12-H29 | 1.096 |
| C13-H30 | 1.093 |
| C13-H31 | 1.094 |
| N14-H32 | 1.011 |
| C15-H33 | 1.091 |
| C15-H34 | 1.092 |
| C16-H35 | 1.092 |
| C16-H36 | 1.092 |
| C17-H37 | 1.098 |
| C18-H38 | 1.107 |
| C20-H39 | 1.091 |
| C20-H40 | 1.093 |

| angle | value (degrees) |
| --- | --- |
| C1-N2-N3 | 122.5 |
| C1-N2-C6 | 130.2 |
| N3-N2-C6 | 107.3 |
| N2-N3-N4 | 106.7 |
| N3-N4-N5 | 111.4 |
| N4-N5-C6 | 104.7 |
| N5-C6-O7 | 129.3 |
| N5-C6-N2 | 110.0 |
| O7-C6-N2 | 120.7 |
| C6-O7-C8 | 115.9 |
| O7-C8-C9 | 112.3 |
| C8-C9-N10 | 109.1 |
| C9-N10-C11 | 115.8 |
| N10-C11-C12 | 122.5 |